Bond lengths and angles (calculated, isolated molecules, atoms numbered as in the SMILES, hydrogens last)

N#CCC[C@H](CC=O)[N+](=O)[O-]

| bond | length (Å) |
| --- | --- |
| N1#C2 | 1.156 |
| C2-C3 | 1.463 |
| C3-C4 | 1.533 |
| C4-C5 | 1.526 |
| C5-C6 | 1.511 |
| C6-C7 | 1.507 |
| C7=O8 | 1.206 |
| C5-N9 | 1.512 |
| N9=O10 | 1.218 |
| N9-O11 | 1.222 |
| C3-H12 | 1.089 |
| C3-H13 | 1.091 |
| C4-H14 | 1.089 |
| C4-H15 | 1.090 |
| C5-H16 | 1.087 |
| C6-H17 | 1.093 |
| C6-H18 | 1.089 |
| C7-H19 | 1.102 |

| angle | value (degrees) |
| --- | --- |
| N1-C2-C3 | 178.0 |
| C2-C3-C4 | 112.8 |
| C3-C4-C5 | 115.4 |
| C4-C5-C6 | 116.0 |
| C4-C5-N9 | 106.8 |
| C6-C5-N9 | 110.3 |
| C5-C6-C7 | 112.0 |
| C6-C7-O8 | 123.3 |
| C5-N9-O10 | 116.3 |
| C5-N9-O11 | 118.3 |
| O10-N9-O11 | 125.3 |

CC(C)(C)[C@H]1CCN[C@H](F)C1

| bond | length (Å) |
| --- | --- |
| C1-C2 | 1.529 |
| C2-C3 | 1.530 |
| C2-C4 | 1.530 |
| C2-C5 | 1.548 |
| C5-C6 | 1.530 |
| C6-C7 | 1.519 |
| C7-N8 | 1.461 |
| N8-C9 | 1.411 |
| C9-F10 | 1.424 |
| C9-C11 | 1.514 |
| C11-C5 | 1.531 |
| C1-H12 | 1.090 |
| C1-H13 | 1.091 |
| C1-H14 | 1.090 |
| C3-H15 | 1.091 |
| C3-H16 | 1.089 |
| C3-H17 | 1.092 |
| C4-H18 | 1.089 |
| C4-H19 | 1.092 |
| C4-H20 | 1.091 |
| C5-H21 | 1.097 |
| C6-H22 | 1.092 |
| C6-H23 | 1.089 |
| C7-H24 | 1.089 |
| C7-H25 | 1.096 |
| N8-H26 | 1.009 |
| C9-H27 | 1.089 |
| C11-H28 | 1.092 |
| C11-H29 | 1.088 |

| angle | value (degrees) |
| --- | --- |
| C1-C2-C3 | 108.8 |
| C1-C2-C4 | 108.7 |
| C1-C2-C5 | 112.4 |
| C3-C2-C4 | 107.7 |
| C3-C2-C5 | 109.7 |
| C4-C2-C5 | 109.5 |
| C2-C5-C6 | 114.2 |
| C2-C5-C11 | 113.4 |
| C6-C5-C11 | 108.3 |
| C5-C6-C7 | 110.6 |
| C6-C7-N8 | 109.5 |
| C7-N8-C9 | 114.3 |
| N8-C9-F10 | 111.4 |
| N8-C9-C11 | 112.2 |